**Conformers (computed, gas phase, atoms numbered as in the SMILES, hydrogens last, ±0.4 kJ/mol)**

CS/C=C/C(=O)Cc1ccc(F)cc1

conformer: shape | energy above the lowest (kJ/mol)
1: C1-S2-C3-C4 179°; C3-C4-C5-O6 -1°; C4-C5-C7-C8 69°; C5-C7-C8-C9 65° | 0.0
2: C1-S2-C3-C4 -178°; C3-C4-C5-O6 -2°; C4-C5-C7-C8 62°; C5-C7-C8-C9 -118° | 0.1
3: C1-S2-C3-C4 175°; C3-C4-C5-O6 -3°; C4-C5-C7-C8 64°; C5-C7-C8-C9 -114° | 0.2
4: C1-S2-C3-C4 172°; C3-C4-C5-O6 176°; C4-C5-C7-C8 74°; C5-C7-C8-C9 -134° | 2.4

CS/C=C\C(=O)Cc1ccc(F)cc1

1: C1-S2-C3-C4 171°; C3-C4-C5-O6 -177°; C4-C5-C7-C8 82°; C5-C7-C8-C9 -141° | 0.0
2: C1-S2-C3-C4 -173°; C3-C4-C5-O6 172°; C4-C5-C7-C8 -81°; C5-C7-C8-C9 -46° | 0.3
3: C1-S2-C3-C4 179°; C3-C4-C5-O6 -177°; C4-C5-C7-C8 176°; C5-C7-C8-C9 -110° | 0.5
4: C1-S2-C3-C4 -179°; C3-C4-C5-O6 179°; C4-C5-C7-C8 -180°; C5-C7-C8-C9 -90° | 0.6